## Reaction energies, computed (isolated molecules, 298.15 K, ±3 kJ/mol)

{"reaction": "FC(F)C1CCOC1 + ClCl → FC(F)C1(Cl)CCOC1 + Cl", "delta_h_kj_per_mol": -114.9, "gibbs_energy_of_reaction_kj_per_mol": -112.3}
{"reaction": "FC(F)C1CCOC1 + ClCl → FC(F)(Cl)C1CCOC1 + Cl", "delta_h_kj_per_mol": -125.3, "gibbs_energy_of_reaction_kj_per_mol": -120.3}
{"reaction": "FC(F)C1CCOC1 + C → CC1CCOC1 + FCF", "delta_h_kj_per_mol": 39.6, "gibbs_energy_of_reaction_kj_per_mol": 30.9}
{"reaction": "CSCOC(=O)C(O)CO + O → CSCO + O=C(O)C(O)CO", "delta_h_kj_per_mol": 10.5, "gibbs_energy_of_reaction_kj_per_mol": 3.9}
{"reaction": "CSCOC(=O)C(O)CO → CSCOC(=O)C(=O)CO + [H][H]", "delta_h_kj_per_mol": 99.3, "gibbs_energy_of_reaction_kj_per_mol": 61.1}
{"reaction": "CSCOC(=O)C(O)CO → CSCOC(=O)C(O)C=O + [H][H]", "delta_h_kj_per_mol": 93.7, "gibbs_energy_of_reaction_kj_per_mol": 56.9}
{"reaction": "CSCOC(=O)C(O)CO → CSCOC(=O)C=CO + O", "delta_h_kj_per_mol": -4.4, "gibbs_energy_of_reaction_kj_per_mol": -48.8}
{"reaction": "CSCOC(=O)C(O)CO + ClCl → CSCOC(=O)C(O)C(O)Cl + Cl", "delta_h_kj_per_mol": -138.0, "gibbs_energy_of_reaction_kj_per_mol": -134.1}
{"reaction": "CSCOC(=O)C(O)CO → C=C(O)C(=O)OCSC + O", "delta_h_kj_per_mol": 21.7, "gibbs_energy_of_reaction_kj_per_mol": -25.3}
{"reaction": "CSCOC(=O)C(O)CO + C → CO + CSCOC(=O)C(C)O", "delta_h_kj_per_mol": 30.1, "gibbs_energy_of_reaction_kj_per_mol": 20.0}
{"reaction": "CSCOC(=O)C(O)CO + C → CSCOC(C)=O + OCCO", "delta_h_kj_per_mol": 26.7, "gibbs_energy_of_reaction_kj_per_mol": 12.8}
{"reaction": "C=CC(C1CO1)S(C)=O + Cl → CS(=O)C(CCCl)C1CO1", "delta_h_kj_per_mol": -60.6, "gibbs_energy_of_reaction_kj_per_mol": -15.5}
{"reaction": "C=CC(C1CO1)S(C)=O + ClCl → C=CC(S(C)=O)C1(Cl)CO1 + Cl", "delta_h_kj_per_mol": -120.3, "gibbs_energy_of_reaction_kj_per_mol": -116.4}
{"reaction": "C=CC(C1CO1)S(C)=O + BrBr → CS(=O)C(C(Br)CBr)C1CO1", "delta_h_kj_per_mol": -110.8, "gibbs_energy_of_reaction_kj_per_mol": -60.6}
{"reaction": "C=CC(C1CO1)S(C)=O + Cl → CC(Cl)C(C1CO1)S(C)=O", "delta_h_kj_per_mol": -66.5, "gibbs_energy_of_reaction_kj_per_mol": -21.1}
{"reaction": "C=CC(C1CO1)S(C)=O + O → CC(O)C(C1CO1)S(C)=O", "delta_h_kj_per_mol": -54.6, "gibbs_energy_of_reaction_kj_per_mol": -5.5}
{"reaction": "C=CC(C1CO1)S(C)=O + O → CS(=O)C(CCO)C1CO1", "delta_h_kj_per_mol": -43.6, "gibbs_energy_of_reaction_kj_per_mol": 5.3}
{"reaction": "C=CC(C1CO1)S(C)=O + O → C=CC(C(O)CO)S(C)=O", "delta_h_kj_per_mol": -107.5, "gibbs_energy_of_reaction_kj_per_mol": -59.3}
{"reaction": "C=CC(C1CO1)S(C)=O + Br → CC(Br)C(C1CO1)S(C)=O", "delta_h_kj_per_mol": -74.0, "gibbs_energy_of_reaction_kj_per_mol": -27.9}
{"reaction": "CS(=O)(=O)c1nccc(-c2ccccc2)n1 + O[N+](=O)[O-] → CS(=O)(=O)c1nccc(-c2ccc([N+](=O)[O-])cc2)n1 + O", "delta_h_kj_per_mol": -121.4, "gibbs_energy_of_reaction_kj_per_mol": -115.3}
{"reaction": "CS(=O)(=O)c1nccc(-c2ccccc2)n1 + ClCl → CS(=O)(=O)c1nc(Cl)cc(-c2ccccc2)n1 + Cl", "delta_h_kj_per_mol": -125.5, "gibbs_energy_of_reaction_kj_per_mol": -123.3}
{"reaction": "CS(=O)(=O)c1nccc(-c2ccccc2)n1 + O[N+](=O)[O-] → CS(=O)(=O)c1nc(-c2ccccc2)cc([N+](=O)[O-])n1 + O", "delta_h_kj_per_mol": -107.5, "gibbs_energy_of_reaction_kj_per_mol": -101.7}
{"reaction": "CS(=O)(=O)c1nccc(-c2ccccc2)n1 + ClCl → CS(=O)(=O)c1ncc(Cl)c(-c2ccccc2)n1 + Cl", "delta_h_kj_per_mol": -102.0, "gibbs_energy_of_reaction_kj_per_mol": -99.7}
{"reaction": "CS(=O)(=O)c1nccc(-c2ccccc2)n1 + ClCl → O=S(=O)(CCl)c1nccc(-c2ccccc2)n1 + Cl", "delta_h_kj_per_mol": -95.2, "gibbs_energy_of_reaction_kj_per_mol": -91.8}
{"reaction": "CC(=O)c1oc(S)cc1CN + ClCl → CC(=O)c1oc(S)c(Cl)c1CN + Cl", "delta_h_kj_per_mol": -114.2, "gibbs_energy_of_reaction_kj_per_mol": -110.4}
{"reaction": "CC(=O)c1oc(S)cc1CN + ClCl → CC(=O)c1oc(S)cc1C(N)Cl + Cl", "delta_h_kj_per_mol": -141.5, "gibbs_energy_of_reaction_kj_per_mol": -135.2}
{"reaction": "CC(=O)c1oc(S)cc1CN + CN → CN=C(C)c1oc(S)cc1CN + O", "delta_h_kj_per_mol": -6.9, "gibbs_energy_of_reaction_kj_per_mol": 0.4}
{"reaction": "CC(=O)c1oc(S)cc1CN + NO → CC(=NO)c1oc(S)cc1CN + O", "delta_h_kj_per_mol": -44.7, "gibbs_energy_of_reaction_kj_per_mol": -35.5}
{"reaction": "CC(=O)c1oc(S)cc1CN + C → CC + NCc1cc(S)oc1C=O", "delta_h_kj_per_mol": 40.9, "gibbs_energy_of_reaction_kj_per_mol": 40.1}
{"reaction": "CC(=O)c1oc(S)cc1CN + O[N+](=O)[O-] → CC(=O)c1oc(S)c([N+](=O)[O-])c1CN + O", "delta_h_kj_per_mol": -116.2, "gibbs_energy_of_reaction_kj_per_mol": -105.5}
{"reaction": "CC(=O)c1oc(S)cc1CN + [H][H] → CC(O)c1oc(S)cc1CN", "delta_h_kj_per_mol": -56.5, "gibbs_energy_of_reaction_kj_per_mol": -14.5}
{"reaction": "CC(=O)c1oc(S)cc1CN + ClCl → NCc1cc(S)oc1C(=O)CCl + Cl", "delta_h_kj_per_mol": -102.2, "gibbs_energy_of_reaction_kj_per_mol": -96.7}
{"reaction": "CC(=O)c1ncc(F)cn1 + C → CC + O=Cc1ncc(F)cn1", "delta_h_kj_per_mol": 40.1, "gibbs_energy_of_reaction_kj_per_mol": 37.0}
{"reaction": "CC(=O)c1ncc(F)cn1 + C#N → CC(O)(C#N)c1ncc(F)cn1", "delta_h_kj_per_mol": -56.2, "gibbs_energy_of_reaction_kj_per_mol": -7.5}
{"reaction": "CC(=O)c1ncc(F)cn1 + O → CC(O)(O)c1ncc(F)cn1", "delta_h_kj_per_mol": -33.7, "gibbs_energy_of_reaction_kj_per_mol": 15.9}
{"reaction": "CC(=O)c1ncc(F)cn1 + CO → COC(C)(O)c1ncc(F)cn1", "delta_h_kj_per_mol": -49.3, "gibbs_energy_of_reaction_kj_per_mol": 6.9}
{"reaction": "CC(=O)c1ncc(F)cn1 + CN → CN=C(C)c1ncc(F)cn1 + O", "delta_h_kj_per_mol": -7.6, "gibbs_energy_of_reaction_kj_per_mol": -2.0}
{"reaction": "CC(=O)c1ncc(F)cn1 + ClCl → CC(=O)c1ncc(F)c(Cl)n1 + Cl", "delta_h_kj_per_mol": -119.1, "gibbs_energy_of_reaction_kj_per_mol": -116.7}
{"reaction": "CC(=O)c1ncc(F)cn1 + ClCl → O=C(CCl)c1ncc(F)cn1 + Cl", "delta_h_kj_per_mol": -101.1, "gibbs_energy_of_reaction_kj_per_mol": -98.4}
{"reaction": "CC(=O)c1ncc(F)cn1 + NO → CC(=NO)c1ncc(F)cn1 + O", "delta_h_kj_per_mol": -51.5, "gibbs_energy_of_reaction_kj_per_mol": -45.4}
{"reaction": "O=C(O)c1ccc(CO)cn1 → O=Cc1ccc(C(=O)O)nc1 + [H][H]", "delta_h_kj_per_mol": 67.0, "gibbs_energy_of_reaction_kj_per_mol": 31.9}
{"reaction": "O=C(O)c1ccc(CO)cn1 + C → CO + Cc1ccc(C(=O)O)nc1", "delta_h_kj_per_mol": 15.6, "gibbs_energy_of_reaction_kj_per_mol": 5.5}
{"reaction": "O=C(O)c1ccc(CO)cn1 + O[N+](=O)[O-] → O=C(O)c1ncc(CO)cc1[N+](=O)[O-] + O", "delta_h_kj_per_mol": -80.3, "gibbs_energy_of_reaction_kj_per_mol": -75.4}
{"reaction": "O=C(O)c1ccc(CO)cn1 + ClCl → O=C(O)c1cc(Cl)c(CO)cn1 + Cl", "delta_h_kj_per_mol": -121.8, "gibbs_energy_of_reaction_kj_per_mol": -119.0}
{"reaction": "O=C(O)c1ccc(CO)cn1 + O[N+](=O)[O-] → O=C(O)c1ccc(CO)c([N+](=O)[O-])n1 + O", "delta_h_kj_per_mol": -111.0, "gibbs_energy_of_reaction_kj_per_mol": -102.5}
{"reaction": "O=C(O)c1ccc(CO)cn1 + ClCl → O=C(O)c1ncc(CO)cc1Cl + Cl", "delta_h_kj_per_mol": -96.6, "gibbs_energy_of_reaction_kj_per_mol": -95.1}
{"reaction": "O=C(O)c1ccc(CO)cn1 + ClCl → O=C(O)c1ccc(C(O)Cl)cn1 + Cl", "delta_h_kj_per_mol": -133.8, "gibbs_energy_of_reaction_kj_per_mol": -130.1}
{"reaction": "O=C(O)c1ccc(CO)cn1 + CO → COC(=O)c1ccc(CO)cn1 + O", "delta_h_kj_per_mol": -6.9, "gibbs_energy_of_reaction_kj_per_mol": -3.2}
{"reaction": "Oc1cncnc1O + ClCl → Oc1ncnc(Cl)c1O + Cl", "delta_h_kj_per_mol": -121.9, "gibbs_energy_of_reaction_kj_per_mol": -119.3}
{"reaction": "Oc1cncnc1O + O[N+](=O)[O-] → O=[N+]([O-])c1ncnc(O)c1O + O", "delta_h_kj_per_mol": -115.2, "gibbs_energy_of_reaction_kj_per_mol": -107.7}
{"reaction": "Oc1cncnc1O + O[N+](=O)[O-] → O=[N+]([O-])c1ncc(O)c(O)n1 + O", "delta_h_kj_per_mol": -102.8, "gibbs_energy_of_reaction_kj_per_mol": -97.4}
{"reaction": "Oc1cncnc1O + ClCl → Oc1cnc(Cl)nc1O + Cl", "delta_h_kj_per_mol": -121.0, "gibbs_energy_of_reaction_kj_per_mol": -119.0}
{"reaction": "O=C(O)C(=O)CCCl + ClCl → O=C(O)C(=O)C(Cl)CCl + Cl", "delta_h_kj_per_mol": -102.5, "gibbs_energy_of_reaction_kj_per_mol": -99.7}
{"reaction": "O=C(O)C(=O)CCCl + O → O=C(O)C(=O)CCO + Cl", "delta_h_kj_per_mol": 16.2, "gibbs_energy_of_reaction_kj_per_mol": 19.0}
{"reaction": "O=C(O)C(=O)CCCl → C=CC(=O)C(=O)O + Cl", "delta_h_kj_per_mol": 55.2, "gibbs_energy_of_reaction_kj_per_mol": 11.2}
{"reaction": "O=C(O)C(=O)CCCl + [H][H] → O=C(O)C(O)CCCl", "delta_h_kj_per_mol": -88.3, "gibbs_energy_of_reaction_kj_per_mol": -52.0}
{"reaction": "O=C(O)C(=O)CCCl + ClCl → O=C(O)C(=O)CC(Cl)Cl + Cl", "delta_h_kj_per_mol": -108.1, "gibbs_energy_of_reaction_kj_per_mol": -104.7}
{"reaction": "O=C(O)C(=O)CCCl + CO → COC(O)(CCCl)C(=O)O", "delta_h_kj_per_mol": -50.0, "gibbs_energy_of_reaction_kj_per_mol": 3.0}
{"reaction": "O=C(O)C(=O)CCCl + C#N → N#CC(O)(CCCl)C(=O)O", "delta_h_kj_per_mol": -50.2, "gibbs_energy_of_reaction_kj_per_mol": -1.5}
{"reaction": "O=C(O)C(=O)CCCl + CN → CN=C(CCCl)C(=O)O + O", "delta_h_kj_per_mol": -30.2, "gibbs_energy_of_reaction_kj_per_mol": -24.9}
{"reaction": "COCOB(O)O + ClCl → OB(O)OCOCCl + Cl", "delta_h_kj_per_mol": -129.5, "gibbs_energy_of_reaction_kj_per_mol": -126.0}
{"reaction": "COCOB(O)O + ClCl → COC(Cl)OB(O)O + Cl", "delta_h_kj_per_mol": -135.6, "gibbs_energy_of_reaction_kj_per_mol": -131.5}
{"reaction": "CSCC#CCSC + [H][H] → CSCC=CCSC", "delta_h_kj_per_mol": -176.7, "gibbs_energy_of_reaction_kj_per_mol": -136.7}
{"reaction": "CSCC#CCSC + C → C#CCSC + CCSC", "delta_h_kj_per_mol": 27.4, "gibbs_energy_of_reaction_kj_per_mol": 17.1}
{"reaction": "CSCC#CCSC + ClCl → CSCC#CC(Cl)SC + Cl", "delta_h_kj_per_mol": -110.2, "gibbs_energy_of_reaction_kj_per_mol": -109.0}
{"reaction": "CSCC#CCSC + ClCl → CSCC#CCSCCl + Cl", "delta_h_kj_per_mol": -118.9, "gibbs_energy_of_reaction_kj_per_mol": -116.0}
{"reaction": "CSCC#CCSC + C → CC#CCSC + CSC", "delta_h_kj_per_mol": 10.9, "gibbs_energy_of_reaction_kj_per_mol": -1.9}
{"reaction": "CSCC#CCSC + OO → CSCC#CCS(C)=O + O", "delta_h_kj_per_mol": -223.7, "gibbs_energy_of_reaction_kj_per_mol": -216.9}
{"reaction": "CC(C)(C)c1ccc2ccc(CN)nc2c1 + C → CC(C)C + Cc1ccc2ccc(CN)nc2c1", "delta_h_kj_per_mol": 13.6, "gibbs_energy_of_reaction_kj_per_mol": 1.9}
{"reaction": "CC(C)(C)c1ccc2ccc(CN)nc2c1 + ClCl → CC(C)(C)c1ccc2ccc(CN)nc2c1Cl + Cl", "delta_h_kj_per_mol": -96.9, "gibbs_energy_of_reaction_kj_per_mol": -93.1}
{"reaction": "CC(C)(C)c1ccc2ccc(CN)nc2c1 + ClCl → CC(C)(CCl)c1ccc2ccc(CN)nc2c1 + Cl", "delta_h_kj_per_mol": -118.4, "gibbs_energy_of_reaction_kj_per_mol": -114.8}
{"reaction": "CC(C)(C)c1ccc2ccc(CN)nc2c1 + O[N+](=O)[O-] → CC(C)(C)c1ccc2c([N+](=O)[O-])cc(CN)nc2c1 + O", "delta_h_kj_per_mol": -108.0, "gibbs_energy_of_reaction_kj_per_mol": -101.0}
{"reaction": "CC(C)(C)c1ccc2ccc(CN)nc2c1 + ClCl → CC(C)(C)c1ccc2ccc(C(N)Cl)nc2c1 + Cl", "delta_h_kj_per_mol": -145.9, "gibbs_energy_of_reaction_kj_per_mol": -140.3}
{"reaction": "CC(C)(C)c1ccc2ccc(CN)nc2c1 + ClCl → CC(C)(C)c1cc2nc(CN)ccc2cc1Cl + Cl", "delta_h_kj_per_mol": -106.0, "gibbs_energy_of_reaction_kj_per_mol": -103.0}
{"reaction": "CC(C)(C)c1ccc2ccc(CN)nc2c1 + C → CN + Cc1ccc2ccc(C(C)(C)C)cc2n1", "delta_h_kj_per_mol": 22.1, "gibbs_energy_of_reaction_kj_per_mol": 13.0}
{"reaction": "CC(C)(C)c1ccc2ccc(CN)nc2c1 + O[N+](=O)[O-] → CC(C)(C)c1cc2nc(CN)ccc2cc1[N+](=O)[O-] + O", "delta_h_kj_per_mol": -95.7, "gibbs_energy_of_reaction_kj_per_mol": -89.1}